# Computed geometry (isolated molecules, Å, at the energy minimum)

21
C7H9ClN2O2
N 1.303 -1.348 -0.529
H 1.057 -3.567 -1.842
H -0.451 2.238 2.234
H -0.114 -4.700 -1.109
H 1.142 -3.918 -0.108
C -0.922 -0.525 -0.226
Cl 3.385 0.177 -0.331
H -1.459 3.559 1.639
N 0.933 0.955 -0.053
H -1.371 2.510 -0.652
H 1.047 2.928 0.569
O -0.487 -2.771 -0.700
C 1.682 -0.096 -0.300
H -1.981 -0.729 -0.191
C -0.007 -1.550 -0.489
C -0.701 2.834 1.348
H -2.266 1.578 0.547
C 0.473 -3.802 -0.957
C -0.403 0.733 -0.017
O 0.413 3.574 0.904
C -1.271 1.923 0.264

Structure: COc1cc(CCO)nc(Cl)n1